Reaction energies, computed (gas phase, 298.15 K, from a machine-learned potential, ±0.04 eV)

reaction: type; reaction enthalpy (eV)
COC(=O)c1cnc(C(C)C)nc1 + nitric acid (O[N+](=O)[O-]) = COC(=O)c1cnc(C(C)C)nc1[N+](=O)[O-] + water (O): nitration of the aromatic ring with nitric acid; -0.996
COC(=O)c1cnc(C(C)C)nc1 + methane (C) = methyl formate (COC=O) + Cc1cnc(C(C)C)nc1: exchange of groups with methane; 0.372
COC(=O)c1cnc(C(F)(F)F)nc1 + methane (C) = methyl formate (COC=O) + Cc1cnc(C(F)(F)F)nc1: exchange of groups with methane; 0.295
COC(=O)c1cnc(C(F)(F)F)nc1 + nitric acid (O[N+](=O)[O-]) = COC(=O)c1cnc(C(F)(F)F)nc1[N+](=O)[O-] + water (O): nitration of the aromatic ring with nitric acid; -0.874